Relaxed molecules: calculated positions (Å); atoms in the order of the SMILES, hydrogens last

atom,x (Å),y (Å),z (Å)
O1,1.37,0.03,0.72
C2,0.60,-0.59,0.02
C3,-0.79,-0.11,-0.29
C4,-1.05,1.31,0.16
C5,-2.40,1.96,-0.20
C6,-1.65,3.29,-0.41
C7,-0.35,2.47,-0.57
C8,1.02,-1.91,-0.61
C9,2.07,-2.66,0.20
O10,3.21,-1.96,0.45
N11,1.38,-3.09,1.51
O12,1.77,-2.62,2.56
O13,0.46,-3.89,1.38
H14,-0.96,-0.21,-1.37
H15,-1.48,-0.82,0.18
H16,-0.87,1.39,1.24
H17,-2.77,1.57,-1.15
H18,-3.21,1.92,0.53
H19,-1.96,3.93,-1.23
H20,-1.63,3.87,0.51
H21,-0.18,2.21,-1.62
H22,0.57,2.86,-0.14
H23,1.45,-1.69,-1.59
H24,0.15,-2.55,-0.78
H25,2.32,-3.61,-0.27
H26,2.94,-1.09,0.77

Bonds of each atom but hydrogen, with their lengths:
O1: C2 1.21
C2: O1 1.21, C3 1.50, C8 1.52
C3: C2 1.50, C4 1.51, H14 1.10, H15 1.10
C4: C3 1.51, C5 1.54, C7 1.54, H16 1.10
C5: C4 1.54, C6 1.54, H17 1.09, H18 1.09
C6: C5 1.54, C7 1.55, H19 1.09, H20 1.09
C7: C4 1.54, C6 1.55, H21 1.09, H22 1.09
C8: C2 1.52, C9 1.52, H23 1.09, H24 1.09
C9: C8 1.52, O10 1.36, N11 1.54, H25 1.09
O10: C9 1.36, H26 0.97
N11: C9 1.54, O12 1.21, O13 1.23
O12: N11 1.21
O13: N11 1.23

Double bonds: O1=C2, N11=O12

SMILES: O=C(CC1CCC1)C[C@@H](O)[N+](=O)[O-]

atom,x (Å),y (Å),z (Å)
C1,-1.87,1.43,-2.56
N2,-0.63,0.70,-2.35
C3,0.41,1.32,-3.16
C4,-0.27,0.64,-0.93
C5,-1.37,-0.02,-0.11
C6,-0.99,-0.16,1.36
C7,0.31,-0.93,1.54
C8,0.68,-1.04,2.99
C9,1.31,-2.23,3.54
O10,-0.08,-1.96,3.77
C11,1.42,-0.26,0.74
C12,1.05,-0.11,-0.73
H13,-1.84,2.44,-2.13
H14,-2.05,1.52,-3.63
H15,-2.72,0.90,-2.13
H16,1.30,0.70,-3.18
H17,0.05,1.42,-4.18
H18,0.69,2.32,-2.78
H19,-0.13,1.68,-0.55
H20,-2.29,0.55,-0.18
H21,-1.56,-1.01,-0.54
H22,-0.87,0.84,1.80
H23,-1.79,-0.66,1.91
H24,0.17,-1.95,1.16
H25,0.87,-0.09,3.49
H26,1.50,-3.07,2.89
H27,1.94,-2.16,4.42
H28,1.61,0.74,1.16
H29,2.35,-0.82,0.83
H30,1.86,0.39,-1.25
H31,0.94,-1.10,-1.19

Bonds of each atom but hydrogen, with their lengths:
C1: N2 1.45, H13 1.10, H14 1.09, H15 1.09
N2: C1 1.45, C3 1.46, C4 1.47
C3: N2 1.46, H16 1.08, H17 1.09, H18 1.11
C4: N2 1.47, C5 1.52, C12 1.53, H19 1.12
C5: C4 1.52, C6 1.52, H20 1.08, H21 1.10
C6: C5 1.52, C7 1.52, H22 1.10, H23 1.09
C7: C6 1.52, C8 1.50, C11 1.52, H24 1.10
C8: C7 1.50, C9 1.45, O10 1.43, H25 1.09
C9: C8 1.45, O10 1.43, H26 1.08, H27 1.08
O10: C8 1.43, C9 1.43
C11: C7 1.52, C12 1.52, H28 1.10, H29 1.09
C12: C4 1.53, C11 1.52, H30 1.08, H31 1.10

SMILES: CN(C)[C@H]1CC[C@H]([C@@H]2CO2)CC1